# Geometry and vibrations, calculated (isolated molecules, Å, at the energy minimum)

## C=C[C@@H](N/C=C/c1ccco1)SC, C10H13NOS

26
C=C[C@@H](N/C=C/c1ccco1)SC C10H13NOS
H -0.8258 -1.8763 -2.7651
H -0.9760 0.5453 -3.0094
H -0.5344 -0.8730 5.3090
C 2.4957 0.6073 -3.4775
H 0.4793 -1.6669 -1.4627
H -3.3411 -0.2970 2.0736
C -1.1761 -0.2120 2.2610
H 1.3935 0.0278 1.5598
H 1.8138 0.0602 -4.1218
H -3.2069 -0.9015 4.7491
C -2.4604 -0.3838 2.6848
C -0.6216 0.1163 0.9700
N 1.3166 0.4815 -0.4638
C -2.3906 -0.6996 4.0791
H -1.3370 0.2598 0.1733
C -0.2033 -1.2218 -2.1730
S 1.6572 1.9807 -2.6631
C 0.7015 0.2083 0.7482
C -1.0755 -0.6961 4.3987
O -0.3173 -0.4004 3.3047
C -0.2870 0.0999 -2.3018
H 2.9345 -0.0680 -2.7477
H 3.2870 1.0521 -4.0760
H -0.1031 1.8730 -1.1464
C 0.5508 1.0820 -1.5383
H 2.2262 0.9022 -0.3649

Harmonic vibrations (cm^-1): 42, 46, 64, 93, 109, 116, 138, 158, 220, 240, 279, 308, 360, 377, 438, 500, 573, 587, 603, 680, 691, 727, 731, 784, 792, 827, 868, 869, 899, 917, 946, 950, 961, 983, 996, 1014, 1022, 1029, 1102, 1125, 1183, 1208, 1229, 1265, 1293, 1317, 1322, 1347, 1351, 1358, 1425, 1437, 1470, 1488, 1493, 1544, 1614, 1687, 1717, 2978, 3054, 3148, 3152, 3154, 3169, 3192, 3204, 3249, 3256, 3268, 3293, 3596
Zero-point energy: 554.0 kJ/mol
Entropy at 298.15 K (vibrations below 60 cm^-1 counted as 60): 493.7 J/(mol K)
Rotational constants (GHz): 2.073, 0.272, 0.259

## CO/C=N/C(=O)CC(=O)OC, C6H9NO4

20
CO/C=N/C(=O)CC(=O)OC C6H9NO4
C 0.0888 0.8865 1.5068
O -2.1697 0.9400 -1.3681
O 0.0586 1.1858 -1.2445
H -3.0552 0.9251 -3.1781
H 1.1984 -2.7792 0.4554
C -1.2310 1.0069 0.7840
C 1.9347 -0.3291 1.0504
H -1.8746 0.1623 1.0234
C -1.0103 1.0488 -0.7075
C 2.0239 -2.6550 1.1515
N 0.6972 -0.3677 1.3415
H -1.6107 1.9718 -3.0817
H 2.4952 0.5829 0.8681
C -2.0465 1.0189 -2.7943
H 2.7790 -3.4167 0.9986
H -1.7285 1.9258 1.0876
H -1.4170 0.2131 -3.1616
O 2.6851 -1.4085 0.9101
H 1.6414 -2.6857 2.1684
O 0.5412 1.7741 2.1902

Harmonic vibrations (cm^-1): 22, 40, 55, 100, 137, 157, 172, 179, 200, 270, 309, 369, 379, 407, 587, 616, 643, 697, 785, 922, 950, 967, 983, 1017, 1044, 1164, 1186, 1186, 1215, 1215, 1235, 1263, 1332, 1372, 1402, 1452, 1475, 1480, 1495, 1497, 1507, 1508, 1684, 1768, 1795, 3064, 3068, 3083, 3141, 3147, 3151, 3158, 3184, 3184
Zero-point energy: 409.2 kJ/mol
Entropy at 298.15 K (vibrations below 60 cm^-1 counted as 60): 459.9 J/(mol K)
Rotational constants (GHz): 1.751, 0.610, 0.510

## CN(C)[C@@H]1CCN(C2CC2)C1, C9H18N2

29
CN(C)[C@@H]1CCN(C2CC2)C1 C9H18N2
H -2.8383 1.6887 -2.0807
H 0.9617 -0.5465 3.1701
N 1.4000 -1.3694 1.2555
H -2.0762 2.8085 0.0044
C -1.5414 3.0457 -0.9023
C -2.0029 2.3666 -2.1664
H 2.1722 -3.1133 2.1012
C -0.4291 -0.4567 -1.6741
H 1.2529 0.8236 -0.0982
H -1.0378 -2.2350 -0.5748
H -1.2488 -0.6547 -2.3623
N -0.7414 0.6828 -0.8187
C -0.1665 -1.5920 -0.6803
H 0.6754 -2.2035 -0.9992
H 0.2031 2.2103 -1.9887
H -1.9345 2.9148 -3.0932
C 1.7608 -0.5654 2.4116
H 0.4453 -2.8614 2.4322
H -1.1599 4.0524 -0.9729
H -0.0222 1.2795 1.0606
H 0.9848 -3.3799 0.8236
C -0.7327 1.9364 -1.4998
H 2.6565 -0.9797 2.8711
C 0.2341 0.5923 0.2562
C 0.1668 -0.8814 0.6518
C 1.2380 -2.7519 1.6748
H 0.4752 -0.2575 -2.2699
H 1.9761 0.4574 2.1115
H -0.6709 -1.0109 1.3568

Harmonic vibrations (cm^-1): 55, 83, 99, 137, 173, 228, 257, 270, 285, 330, 354, 412, 442, 489, 519, 555, 629, 768, 794, 838, 870, 886, 930, 936, 966, 1001, 1022, 1047, 1061, 1068, 1072, 1093, 1099, 1106, 1132, 1135, 1186, 1198, 1203, 1216, 1229, 1243, 1247, 1267, 1281, 1313, 1320, 1332, 1350, 1384, 1405, 1417, 1442, 1460, 1471, 1491, 1497, 1501, 1507, 1511, 1512, 1519, 1528, 2921, 2932, 2934, 2940, 2942, 3055, 3071, 3083, 3085, 3094, 3098, 3124, 3131, 3133, 3149, 3154, 3239, 3250
Zero-point energy: 696.9 kJ/mol
Entropy at 298.15 K (vibrations below 60 cm^-1 counted as 60): 436.0 J/(mol K)
Rotational constants (GHz): 2.669, 0.576, 0.499

## C#Cc1nc(C(C)=O)sc1/C=N\c1nnon1, C9H5N5O2S

22
C#Cc1nc(C(C)=O)sc1/C=N\c1nnon1 C9H5N5O2S
C 2.5291 -2.2767 -2.1191
H 3.2790 -3.0565 -2.0416
H -2.2862 2.7380 -3.7029
H 1.6947 -2.6041 -2.7374
C -1.6136 1.6103 0.7236
N 0.4847 -0.2472 -1.6875
H -2.1375 2.2412 0.0117
N -0.2340 1.2865 3.5405
C -0.6382 0.7237 0.1063
N -1.1913 -0.5436 4.3941
C 2.0391 -1.9290 -0.7478
C -0.4449 0.6611 -1.2675
C -1.1459 1.4597 -2.2161
C 0.9908 -0.8703 -0.6578
N -1.9401 -0.1425 3.4699
C -1.3453 0.9870 2.9338
S 0.3953 -0.4032 0.8864
O -0.1089 0.3139 4.4871
N -1.9531 1.7433 1.9487
H 2.9442 -1.3898 -2.5959
O 2.4365 -2.4443 0.2737
C -1.7544 2.1426 -3.0021

Harmonic vibrations (cm^-1): 18, 30, 52, 63, 79, 108, 114, 115, 130, 201, 217, 296, 317, 337, 410, 430, 473, 486, 496, 592, 598, 634, 641, 648, 649, 672, 686, 718, 722, 730, 742, 825, 931, 945, 979, 996, 1045, 1047, 1081, 1094, 1227, 1281, 1302, 1351, 1399, 1406, 1444, 1466, 1474, 1482, 1508, 1570, 1702, 1756, 2174, 3058, 3130, 3147, 3176, 3457
Zero-point energy: 358.0 kJ/mol
Entropy at 298.15 K (vibrations below 60 cm^-1 counted as 60): 532.4 J/(mol K)
Rotational constants (GHz): 0.605, 0.338, 0.227